Deprotonation enthalpies of C#Cc1ccc(CN)cc1N(C)C (computed, gas phase, 298.15 K, ±2 kJ/mol)

| ion formed | atom | deprotonation enthalpy (kJ/mol) |
| --- | --- | --- |
| [C-]#Cc1ccc(CN)cc1N(C)C | C | 1545 |
| C#Cc1ccc(C[NH-])cc1N(C)C | N | 1614 |